Computed electron affinities of radicals (isolated molecules, 298.15 K, ±0.6 kcal/mol)

radical: anion, electron affinity (kcal/mol)
C=CC(SC=C[CH]C#N)c1ccc(C#N)cc1: C=CC(SC=C[CH-]C#N)c1ccc(C#N)cc1, 54.0